## Conformers, computed (gas phase, atoms numbered as in the SMILES, hydrogens last, from a machine-learned potential, ±0.004 eV)

### CC(C)c1oc(Br)cc1C(C)(C)C

conformer: shape, energy above the lowest (eV)
- 1: C1-C2-C4-O5 62°; C8-C9-C10-C11 119°, 0.000
- 2: C1-C2-C4-O5 52°; C8-C9-C10-C11 178°, 0.039
- 3: C1-C2-C4-O5 46°; C8-C9-C10-C11 179°, 0.041
- 4: C1-C2-C4-O5 -98°; C8-C9-C10-C11 -100°, 0.189

### CC(C)c1oc(C#N)cc1C(C)(C)C

- 1: C1-C2-C4-O5 -63°; C9-C10-C11-C12 119°, 0.000
- 2: C1-C2-C4-O5 -55°; C9-C10-C11-C12 -59°, 0.051
- 3: C1-C2-C4-O5 -132°; C9-C10-C11-C12 -18°, 0.193

### CC(C)c1oc(C2CC2)cc1N

- 1: C1-C2-C4-O5 -67°; O5-C6-C7-C8 33°; C10-C11-N12-H26 -47°, 0.000
- 2: C1-C2-C4-O5 -58°; O5-C6-C7-C8 163°; C10-C11-N12-H26 171°, 0.026
- 3: C1-C2-C4-O5 -61°; O5-C6-C7-C8 -147°; C10-C11-N12-H26 45°, 0.060
- 4: C1-C2-C4-O5 -117°; O5-C6-C7-C8 -154°; C10-C11-N12-H26 157°, 0.084